Bond strengths, computed (gas phase, 298.15 K, from a machine-learned potential, ±0.4 kcal/mol)

O=C1CCCC1B(O)O

bond	radicals formed	bond dissociation enthalpy (kcal/mol)
C-H	O=C1CCC[C]1B(O)O + [H]	86.8
C-H	O=C1[CH]CCC1B(O)O + [H]	91.6
C-H	O=C1CC[CH]C1B(O)O + [H]	98.5
C-H	O=C1C[CH]CC1B(O)O + [H]	98.7
C-B	O=C1[CH]CCC1 + O[B]O	99.4
O-H	[O]B(O)C1CCCC1=O + [H]	115.9
B-O	O=C1CCCC1[B]O + [OH]	150.3

O=C1CCCC1CCl

bond	radicals formed	bond dissociation enthalpy (kcal/mol)
C-C	O=C1[CH]CCC1 + [CH2]Cl	80.4
C-Cl	[CH2]C1CCCC1=O + [Cl]	84.7
C-H	O=C1CCC[C]1CCl + [H]	88.8
C-H	O=C1[CH]CCC1CCl + [H]	91.4
C-H	O=C1CCCC1[CH]Cl + [H]	98.0
C-H	O=C1C[CH]CC1CCl + [H]	98.6
C-H	O=C1CC[CH]C1CCl + [H]	99.5

O=C1CCCC1CF

bond	radicals formed	bond dissociation enthalpy (kcal/mol)
C-C	O=C1[CH]CCC1 + [CH2]F	83.5
C-H	O=C1CCC[C]1CF + [H]	90.0
C-H	O=C1[CH]CCC1CF + [H]	91.7
C-H	O=C1C[CH]CC1CF + [H]	98.7
C-H	O=C1CC[CH]C1CF + [H]	99.1
C-H	O=C1CCCC1[CH]F + [H]	100.1
C-F	[CH2]C1CCCC1=O + [F]	112.6

O=C1CCCC1Cl

bond	radicals formed	bond dissociation enthalpy (kcal/mol)
C-Cl	O=C1[CH]CCC1 + [Cl]	74.2
C-H	O=C1CCC[C]1Cl + [H]	87.0
C-H	O=C1[CH]CCC1Cl + [H]	91.1
C-H	O=C1CC[CH]C1Cl + [H]	97.3
C-H	O=C1C[CH]CC1Cl + [H]	99.0

O=C1CCCC1F

bond	radicals formed	bond dissociation enthalpy (kcal/mol)
C-H	O=C1CCC[C]1F + [H]	88.1
C-H	O=C1[CH]CCC1F + [H]	90.8
C-H	O=C1C[CH]CC1F + [H]	98.5
C-H	O=C1CC[CH]C1F + [H]	99.4
C-F	O=C1[CH]CCC1 + [F]	101.3

O=C1CCCC1O

bond	radicals formed	bond dissociation enthalpy (kcal/mol)
C-H	O=C1CCC[C]1O + [H]	79.0
C-O	O=C1[CH]CCC1 + [OH]	87.6
C-H	O=C1[CH]CCC1O + [H]	91.5
C-H	O=C1C[CH]CC1O + [H]	98.4
C-H	O=C1CC[CH]C1O + [H]	100.3
O-H	[O]C1CCCC1=O + [H]	104.9